# Geometry (calculated, isolated molecules, Å, at the energy minimum)

## CO[C@@]12CCC[C@H]1CCCN2[C@H](O)c1n[nH]nc1P(C)C, C14H25N4O2P

46
CO[C@@]12CCC[C@H]1CCCN2[C@H](O)c1n[nH]nc1P(C)C C14H25N4O2P
C 2.6967 -0.9941 -3.9286
H 3.7418 -1.0565 -1.0821
H -2.4304 -0.8970 -0.7622
H -0.3574 -2.5511 -1.6545
C 0.4045 -0.1176 -2.6015
H -0.4895 3.2908 1.5631
C 0.2725 2.5181 1.4696
H -0.7434 1.9814 -0.4049
H -2.8736 1.1461 -0.2126
O -1.9382 0.5676 1.5760
H 1.2503 1.8591 3.3340
C -0.1057 -0.8503 3.2297
H -1.0851 2.1960 -3.9271
C 0.3499 1.6631 2.7535
P 1.7451 -1.3281 -2.4014
H 3.0335 0.5344 -1.4421
N 0.4115 0.8837 -3.4898
H -1.0898 -0.6129 3.6384
H 0.8573 -2.4476 2.1597
C 2.8106 -0.4954 -1.1627
C -1.3617 -1.0692 -0.9247
H 2.1256 -1.3253 -4.7938
C -1.0351 -2.0567 1.2385
H 2.3095 -0.5205 -0.1967
C 0.3031 0.2271 2.2514
C -0.8534 -0.1137 -1.9599
N -0.7849 1.4298 -3.3514
H 2.9253 0.0643 -4.0396
H -2.5554 2.4521 0.9413
H -0.5089 1.8532 3.3961
H -2.0736 -1.8799 1.5453
H 3.6221 -1.5674 -3.8861
N -1.5921 0.8699 -2.4620
C -0.6345 0.3071 1.0335
C -0.0698 1.5422 0.3237
H -1.0088 -2.9857 0.6814
H -0.5360 -2.9735 3.0975
H 1.2856 -0.0346 1.8426
H 0.8320 1.2423 -0.2061
H -3.8061 1.2490 1.2901
N -0.5923 -0.9774 0.3243
O -1.2856 -2.3780 -1.4433
C -0.1530 -2.1679 2.4696
H 1.2138 3.0256 1.2643
H 0.5980 -0.8994 4.0626
C -2.8242 1.3968 0.8469

Rotational constants (GHz): 0.438, 0.237, 0.219

## CO[C@@]12CCC[C@@H]1CCNC2, C9H17NO

28
CO[C@@]12CCC[C@@H]1CCNC2 C9H17NO
C -0.5635 -0.7838 0.6963
H -1.0807 3.0444 -0.6433
H -0.5358 -2.6807 -2.2016
C -0.1214 0.5110 0.0069
H 0.3428 -1.7723 2.4212
C -0.5650 2.8625 0.3027
H 2.3721 -0.9802 1.4608
H -0.9872 3.5186 1.0592
H -1.6524 0.7181 -1.4583
H -0.2195 -0.1286 2.7175
H -1.8819 -1.7289 -1.5539
N -0.1540 -0.6365 -2.1538
H 0.4918 3.1098 0.1782
O -0.7573 1.5453 0.7661
C 1.6272 -0.1933 1.5721
H -0.7083 -2.8891 0.2907
C -0.5605 0.5726 -1.4530
C 0.2579 -0.7764 1.9854
C -0.7844 -1.8198 -1.5818
H 1.7887 1.5390 0.2183
H -0.3861 -0.5535 -3.1331
H 2.0018 0.4912 2.3308
H 1.8669 -0.0109 -0.5984
H 0.8168 -2.1734 -0.2182
C -0.2616 -2.0059 -0.1693
C 1.3943 0.5242 0.2241
H -1.6378 -0.7311 0.8869
H -0.1030 1.4278 -1.9526

Rotational constants (GHz): 1.480, 1.149, 0.825

## CO[C@@]12CCC[C@H]1CCNC2, C9H17NO

28
CO[C@@]12CCC[C@H]1CCNC2 C9H17NO
H -2.4956 0.9268 1.5447
H 1.1217 -2.3410 -1.4807
N -2.2816 -0.6427 0.2118
C 1.5640 -0.7735 0.7048
H 1.4881 -0.8893 1.7876
H -3.3358 1.1347 0.0171
H -1.0122 -1.1022 1.7977
H 3.0179 0.2707 -0.5413
H -0.6388 -2.3500 -1.6926
H 0.3988 -1.6166 -2.9254
H -1.1926 1.6198 -1.1333
H -0.9844 -2.2546 0.4757
C 1.4075 1.6137 0.0701
H 3.1009 0.7155 1.1508
C 0.1823 -0.4405 0.1544
C 0.2715 -1.7669 -1.8564
C 0.0612 1.0422 0.5069
C 2.4147 0.4665 0.3430
C -1.0218 -1.1899 0.7081
H 0.0118 1.0806 1.6025
C -1.2222 1.6334 -0.0424
H 1.9766 -1.7008 0.3107
H -2.3197 -0.7948 -0.7892
O 0.1937 -0.4832 -1.2796
H 1.3782 1.8500 -0.9924
C -2.4015 0.7945 0.4628
H 1.6595 2.5258 0.6092
H -1.3422 2.6717 0.2756

Rotational constants (GHz): 1.554, 1.124, 0.857

## CO[C@@]12CCC[C@@H]1CCS[C@@H]1[C@H]2C[C@@H]1C(C)(C)C, C16H28OS

46
CO[C@@]12CCC[C@@H]1CCS[C@@H]1[C@H]2C[C@@H]1C(C)(C)C C16H28OS
H -0.6339 2.6592 -3.0463
H -2.7450 3.4711 -1.0327
S -1.9717 -0.2519 1.1457
H 0.5056 1.4604 -0.4759
H -4.1922 1.7945 -2.2479
C 0.3483 0.2423 2.6339
C -1.1915 -0.6289 -0.4301
H 1.0911 0.8105 -2.0174
H -1.7152 -1.5402 -0.7212
C 0.3811 0.6621 -1.2067
H 2.9539 -3.0208 2.2590
C -2.0967 2.6486 -0.7257
H 3.9324 -1.8396 -1.3579
H 2.2829 -2.4494 -1.5370
H -1.1026 3.0643 -0.5544
H 1.6218 -2.7630 3.3638
C 1.1081 -2.3908 1.2767
H 2.5119 -0.5815 3.6634
C -1.6465 2.2608 -3.1285
H -0.5675 1.7041 1.3061
O 2.6490 -1.0162 -0.0564
C -1.1006 0.4351 -1.5749
H 0.0735 -2.4058 1.6216
H 3.2880 -2.9929 -0.1784
C 1.3462 -1.0569 0.5756
H -3.8172 0.5328 -1.0697
H 3.5556 -0.7759 2.2587
C -3.4811 1.0075 -1.9916
H -3.5000 0.2637 -2.7907
H -1.6673 1.5548 -3.9605
H -2.3157 3.0882 -3.3686
C 2.5413 -0.9071 2.6236
H 1.2352 -3.2438 0.6118
H 0.7205 0.9259 3.4028
C 2.0951 -2.3819 2.4601
C -2.0772 1.5865 -1.8236
H 0.5388 -1.4651 -1.3156
C -0.8547 0.8973 1.9772
C 1.5563 -0.0968 1.7609
H -2.4817 2.2496 0.2098
C 3.0403 -2.1376 -0.8127
C 0.3610 -0.7233 -0.5315
H -1.1097 -0.1630 -2.4938
H -1.4881 1.3406 2.7476
H 2.0094 0.8246 1.3894
H 0.0090 -0.6523 3.1621

Rotational constants (GHz): 0.701, 0.272, 0.234

## CO[C@@]12CCC[C@H]1CCS[C@@H]1[C@H](C(C)(C)C)C[C@@H]12, C16H28OS

46
CO[C@@]12CCC[C@H]1CCS[C@@H]1[C@H](C(C)(C)C)C[C@@H]12 C16H28OS
C 1.2320 -0.5894 -1.2341
H -0.9889 0.9552 3.0862
C -0.1796 -0.1475 -0.8734
H -0.7641 -0.1424 -1.7980
H 0.2128 1.1301 -3.2605
C 1.0586 0.4536 -3.4091
H -0.4428 -1.1537 1.0512
C -2.6103 0.7084 1.6367
H -1.5738 -1.7918 -0.1707
H -2.0989 2.8193 1.6825
C 2.9741 0.7263 0.1634
H 1.6422 -2.0705 -2.7476
H -0.7395 2.0376 -0.7804
H -3.6471 -1.2015 1.5502
C -1.8102 0.4046 0.3661
C 2.0765 1.9592 0.2334
C 2.1511 -2.8408 -0.7995
H -2.5208 0.4855 -0.4639
C -1.8847 0.3587 2.9356
H -4.5089 0.0488 2.4487
H 1.5901 -3.2150 0.0595
H -3.6168 2.4226 2.4959
C 2.2346 -0.5837 -0.0627
C -2.9875 2.1890 1.6357
O 1.8061 0.2756 -2.2278
H 1.7858 2.2790 -0.7656
H 2.6000 2.7864 0.7111
C -3.8857 -0.1368 1.5730
C 3.1424 -1.7811 -0.3345
H 3.5344 0.6346 1.0969
C -0.5496 1.1752 -0.1406
S 0.5602 1.7076 1.1873
H 3.8428 -1.5402 -1.1383
H -4.4712 0.1005 0.6832
H -1.6004 -0.6940 2.9567
H 1.7322 0.8957 -4.1389
H 2.6173 -3.6950 -1.2884
H 0.2228 -2.4825 -1.7911
H 0.6828 -0.4925 -3.8085
C 1.2263 -2.0603 -1.7398
H -2.5549 0.5373 3.7785
H 1.6634 -0.8092 0.8412
H 3.6999 0.8792 -0.6374
H 3.7190 -2.0776 0.5414
C -1.0279 -0.9115 0.1642
H -3.5434 2.4468 0.7321

Rotational constants (GHz): 0.641, 0.272, 0.253

## CO[C@@]12CCC[C@H]1CCS[C@@H]1[C@H]2C[C@@H]1C(C)(C)C, C16H28OS

46
CO[C@@]12CCC[C@H]1CCS[C@@H]1[C@H]2C[C@@H]1C(C)(C)C C16H28OS
H 2.7455 0.8511 2.6477
H -1.7152 -1.0087 -1.5471
H -2.2360 3.9382 0.4390
C -1.3075 2.5856 -0.9724
H -2.9036 0.4042 0.1065
C 2.2208 0.9579 1.6977
H 1.8700 3.0137 2.0889
H 2.9790 1.0959 0.9223
H 0.1583 -3.7987 -2.6701
H 0.6485 -1.6153 -2.0655
C -0.0273 -3.5076 0.7537
H 2.5899 -2.9771 0.0554
C -0.9296 -0.9137 -0.7985
H 0.5213 1.9737 2.5266
H -1.2921 -3.7110 -1.6637
H 0.6143 4.7173 0.2871
H -0.6973 2.6998 -1.8704
H -1.4485 4.7606 -0.8944
O -1.3326 1.3264 1.1334
H -2.2779 2.2067 -1.2904
H 0.1151 0.6746 -1.8039
H -0.2927 4.1220 1.6640
C -0.2332 -3.9751 -1.6668
H -3.0632 0.6080 1.8570
C 1.2809 2.1493 1.7643
C 1.1328 -0.4872 -0.3428
H 0.0638 -4.5824 0.9202
C -0.0885 0.3805 -0.7697
C -1.3675 3.9117 -0.2179
H -3.2701 2.0014 0.7825
H -0.1528 -5.0421 -1.4545
S 1.4282 -0.6394 1.4282
C 0.5845 2.5436 0.4672
H -1.3288 -1.1123 0.1952
C 0.3858 -1.6865 -1.0043
C 2.0174 -3.5353 -0.6853
C -2.7089 1.0771 0.9424
H 2.1516 -4.6006 -0.4902
H -1.0848 -3.2512 0.8244
H 2.0855 -0.2193 -0.8026
C 0.5372 -3.1618 -0.6236
C -0.5589 1.6335 -0.0280
H 2.4295 -3.3198 -1.6735
H 1.3265 2.5781 -0.3395
C -0.0706 3.9352 0.6137
H 0.5010 -3.0010 1.5578

Rotational constants (GHz): 0.716, 0.268, 0.230